## Effects of one substituent, computed (gas phase, 298.15 K, ±0.6 kcal/mol)

### Bond dissociation enthalpy

substituent: molecule | product | bond dissociation enthalpy (kcal/mol)
4-aminophenyl: C#CCCC(=S)c1ccc(N)cc1 | C#CC[CH2] + Nc1ccc([C]=S)cc1 | 82.4
silyl: C#CCCC([SiH3])=S | C#CC[CH2] + [SiH3][C]=S | 77.2
4-chlorophenyl: C#CCCC(=S)c1ccc(Cl)cc1 | C#CC[CH2] + S=[C]c1ccc(Cl)cc1 | 82.9
H: C#CCCC=S | C#CC[CH2] + [CH]=S | 85.3
ethyl: C#CCCC(=S)CC | C#CC[CH2] + CC[C]=S | 83.9
4-cyanophenyl: C#CCCC(=S)c1ccc(C#N)cc1 | C#CC[CH2] + N#Cc1ccc([C]=S)cc1 | 81.5

### Deprotonation enthalpy

substituent: molecule | product | deprotonation enthalpy (kcal/mol)
carboxy: CC(=O)N1CCC(C(=O)O)CC1=O | CC(=O)N1CC[C-](C(=O)O)CC1=O | 355.3
acetyl: CC(=O)C1CCN(C(C)=O)C(=O)C1 | CC(=O)[C-]1CCN(C(C)=O)C(=O)C1 | 355.1
carbamoyl: CC(=O)N1CCC(C(N)=O)CC1=O | CC(=O)N1CC[C-](C(N)=O)CC1=O | 361.6
cyano: CC(=O)N1CCC(C#N)CC1=O | CC(=O)N1CC[C-](C#N)CC1=O | 359.5
methoxycarbonyl: COC(=O)C1CCN(C(C)=O)C(=O)C1 | COC(=O)[C-]1CCN(C(C)=O)C(=O)C1 | 358.5
methylsulfonyl: CC(=O)N1CCC(S(C)(=O)=O)CC1=O | CC(=O)N1CC[C-](S(C)(=O)=O)CC1=O | 356.2
formyl: CC(=O)N1CCC(C=O)CC1=O | CC(=O)N1CC[C-](C=O)CC1=O | 350.3
nitro: CC(=O)N1CCC([N+](=O)[O-])CC1=O | CC(=O)N1CC[C-]([N+](=O)[O-])CC1=O | 343.4

### Hydration of the carbonyl group with O

substituent: molecule | product | reaction enthalpy (kcal/mol)
carboxymethyl: O=CCC(CCC(=O)O)B(O)O | O=C(O)CCC(CC(O)O)B(O)O | -4.0
aminomethyl: NCCC(CC=O)B(O)O | NCCC(CC(O)O)B(O)O | -3.8
vinyl: C=CCC(CC=O)B(O)O | C=CCC(CC(O)O)B(O)O | -5.1
acetoxy: CC(=O)OCC(CC=O)B(O)O | CC(=O)OCC(CC(O)O)B(O)O | -4.8
4-(trifluoromethyl)phenyl: O=CCC(Cc1ccc(C(F)(F)F)cc1)B(O)O | OB(O)C(Cc1ccc(C(F)(F)F)cc1)CC(O)O | -5.0
dimethylphosphino: CP(C)CC(CC=O)B(O)O | CP(C)CC(CC(O)O)B(O)O | -3.5
H: CC(CC=O)B(O)O | CC(CC(O)O)B(O)O | -5.9
hydroxymethyl: O=CCC(CCO)B(O)O | OCCC(CC(O)O)B(O)O | -5.5